Relaxed molecules, calculated positions (Å). Atoms in the order of the SMILES, hydrogens last

19
C5H9N2O2P
C 0.173 0.959 1.735
P -1.034 0.836 0.356
C -0.716 2.456 -0.444
C -0.076 -0.191 -0.860
C -0.183 -1.693 -0.621
C 0.459 -2.461 -1.687
N 0.937 -3.043 -2.565
N 0.495 -2.038 0.689
O 1.695 -1.847 0.755
O -0.225 -2.432 1.590
H -0.155 1.767 2.390
H 1.181 1.178 1.381
H 0.187 0.045 2.324
H -1.259 2.517 -1.385
H 0.347 2.619 -0.631
H -1.084 3.247 0.208
H 0.978 0.090 -0.897
H -0.509 0.003 -1.843
H -1.214 -2.012 -0.498

SMILES: CP(C)C[C@@H](C#N)[N+](=O)[O-]

16
C7H8O
C 0.148 0.524 2.224
C 0.155 -0.742 1.820
C -0.038 -1.197 0.390
C -0.382 -0.118 -0.531
C -0.610 0.769 -1.316
C -0.912 1.835 -2.265
C 1.275 -1.839 -0.052
O 1.458 -3.028 -0.073
H -0.031 1.331 1.527
H 0.307 0.773 3.263
H 0.334 -1.544 2.525
H -0.794 -1.983 0.364
H -0.174 1.855 -3.064
H -1.893 1.683 -2.712
H -0.907 2.804 -1.772
H 2.066 -1.121 -0.328

SMILES: C=C[C@@H](C#CC)C=O

23
C8H14Si
C -3.674 -2.379 0.061
C -3.245 -1.002 -0.446
C -2.202 -0.384 0.427
C -0.963 -0.064 0.027
C 0.026 0.521 0.911
C 1.290 0.869 0.583
C 1.888 0.721 -0.727
C 3.163 1.043 -1.035
Si 4.442 1.746 0.115
H -2.830 -3.067 0.062
H -4.054 -2.314 1.080
H -4.459 -2.799 -0.566
H -2.864 -1.078 -1.466
H -4.120 -0.349 -0.481
H -2.479 -0.204 1.464
H -0.691 -0.249 -1.005
H -0.296 0.684 1.934
H 1.913 1.294 1.361
H 1.257 0.317 -1.511
H 3.468 0.865 -2.062
H 5.089 0.685 0.914
H 5.479 2.417 -0.691
H 3.857 2.727 1.050

SMILES: CC/C=C/C=C\C=C/[SiH3]

23
C8H13ClS
C -1.003 1.052 2.105
S -2.010 1.041 0.609
C -1.182 -0.181 -0.476
C -1.044 -1.494 0.225
C 0.131 -2.072 0.489
C 1.453 -1.474 0.109
C 1.331 0.006 -0.233
C 0.134 0.256 -1.141
C 0.053 1.693 -1.620
Cl 1.395 2.075 -2.745
H -0.703 0.039 2.366
H -0.128 1.689 2.007
H -1.641 1.448 2.893
H -1.939 -0.279 -1.259
H -1.967 -1.969 0.535
H 0.139 -3.035 0.985
H 1.859 -2.021 -0.747
H 2.169 -1.616 0.921
H 2.240 0.357 -0.722
H 1.213 0.587 0.684
H 0.247 -0.380 -2.026
H 0.122 2.397 -0.798
H -0.869 1.883 -2.164

SMILES: CS[C@@H]1C=CCC[C@@H]1CCl